# Conformers (calculated, isolated molecules, atoms numbered as in the SMILES, hydrogens last, ±0.1 kcal/mol)

## C[C@@H]1CC[C@H](Sc2cccc(CC[C@H](Cl)c3cc(F)[nH]n3)c2)C1

conformer,shape,ΔE (kcal/mol)
1,C4-C5-S6-C7 -63°; C5-S6-C7-C8 -98°; C10-C11-C12-C13 100°; C11-C12-C13-C14 -60°; C12-C13-C14-Cl15 -63°,0.00
2,C4-C5-S6-C7 60°; C5-S6-C7-C8 -120°; C10-C11-C12-C13 114°; C11-C12-C13-C14 -56°; C12-C13-C14-Cl15 -65°,0.69
3,C4-C5-S6-C7 72°; C5-S6-C7-C8 0°; C10-C11-C12-C13 94°; C11-C12-C13-C14 -60°; C12-C13-C14-Cl15 -62°,0.74
4,C4-C5-S6-C7 175°; C5-S6-C7-C8 -15°; C10-C11-C12-C13 105°; C11-C12-C13-C14 -58°; C12-C13-C14-Cl15 -62°,1.44
5,C4-C5-S6-C7 176°; C5-S6-C7-C8 103°; C10-C11-C12-C13 97°; C11-C12-C13-C14 -60°; C12-C13-C14-Cl15 -62°,1.45

## C=C[C@@H](C)N/C=C\OC(F)(F)F

conformer,shape,ΔE (kcal/mol)
1,C1-C2-C3-C4 -120°; C2-C3-N5-C6 73°; C3-N5-C6-C7 -152°; C6-C7-O8-C9 -128°; C7-O8-C9-F10 61°,0.00
2,C1-C2-C3-C4 120°; C2-C3-N5-C6 61°; C3-N5-C6-C7 -152°; C6-C7-O8-C9 -128°; C7-O8-C9-F10 -179°,0.42
3,C1-C2-C3-C4 2°; C2-C3-N5-C6 163°; C3-N5-C6-C7 148°; C6-C7-O8-C9 130°; C7-O8-C9-F10 178°,0.78
4,C1-C2-C3-C4 2°; C2-C3-N5-C6 -63°; C3-N5-C6-C7 -149°; C6-C7-O8-C9 -129°; C7-O8-C9-F10 -179°,0.99
5,C1-C2-C3-C4 2°; C2-C3-N5-C6 72°; C3-N5-C6-C7 -147°; C6-C7-O8-C9 -174°; C7-O8-C9-F10 -59°,1.33

## COCC/C(=N\CC(=O)O)OC

conformer,shape,ΔE (kcal/mol)
1,C1-O2-C3-C4 -179°; O2-C3-C4-C5 62°; C3-C4-C5-N6 -101°; C5-N6-C7-C8 174°; N6-C7-C8-O9 180°; hydrogen bond O10-H···N6 1.89 Å,0.00
2,C1-O2-C3-C4 180°; O2-C3-C4-C5 -179°; C3-C4-C5-N6 92°; C5-N6-C7-C8 -175°; N6-C7-C8-O9 178°; hydrogen bond O10-H···N6 1.90 Å,1.49
3,C1-O2-C3-C4 -179°; O2-C3-C4-C5 57°; C3-C4-C5-N6 73°; C5-N6-C7-C8 156°; N6-C7-C8-O9 -174°; hydrogen bond O10-H···N6 1.90 Å,1.96
4,C1-O2-C3-C4 -71°; O2-C3-C4-C5 -51°; C3-C4-C5-N6 -83°; C5-N6-C7-C8 -177°; N6-C7-C8-O9 179°; hydrogen bond O10-H···N6 1.89 Å,2.39

## CCc1ccnc2c1CCNC2

conformer,shape,ΔE (kcal/mol)
1,C1-C2-C3-C4 88°,0.00
2,C1-C2-C3-C4 89°,0.24
3,C1-C2-C3-C4 -6°,0.27
4,C1-C2-C3-C4 -6°,0.53